Electron affinities of radicals, calculated (isolated molecules, 298.15 K, from a machine-learned potential, ±0.02 eV)

| radical | anion | electron affinity (eV) |
| --- | --- | --- |
| [O]C1CCCC(S)C1 | [O-]C1CCCC(S)C1 | 2.239 |
| OC1CCCC([S])C1 | OC1CCCC([S-])C1 | 2.527 |